Isomers, calculated (isolated molecules, 298.15 K):

C7H11NOS (±0.2 kcal/mol):

isomer	ΔH relative to the lowest isomer listed (kcal/mol)
CSCC(=O)/N=C/C1CC1	0.0
CSCC(=O)/N=C\C1CC1	1.0

C17H31NOS (±0.3 kcal/mol):

isomer	ΔH relative to the lowest isomer listed (kcal/mol)
C1COC[C@H](CC[C@H]2CC[C@H]3CCCC[C@H]3SCN2)C1	0.0
C1COC[C@H](CC[C@H]2CC[C@@H]3CCCC[C@H]3SCN2)C1	4.0

C12H15BrN2O3 (±0.8 kcal/mol):

isomer	ΔH relative to the lowest isomer listed (kcal/mol)
COC(=O)[C@H]1CCNc2c(Br)cn(C(C)=O)c2C1	0.0
CC(=O)[C@H]1CNCC[C@H]1NC(=O)c1cocc1Br	11.3